**Bond lengths and angles, computed (isolated molecules, atoms numbered as in the SMILES, hydrogens last)**

CCOc1cncc(C(=O)O)c1:

| bond | length (Å) |
| --- | --- |
| C1-C2 | 1.507 |
| C2-O3 | 1.425 |
| O3-C4 | 1.352 |
| C4:C5 | 1.403 |
| C5:N6 | 1.325 |
| N6:C7 | 1.340 |
| C7:C8 | 1.387 |
| C8-C9 | 1.482 |
| C9=O10 | 1.206 |
| C9-O11 | 1.346 |
| C8:C12 | 1.397 |
| C12:C4 | 1.384 |

| angle | value (degrees) |
| --- | --- |
| C1-C2-O3 | 107.3 |
| C2-O3-C4 | 116.9 |
| O3-C4-C5 | 116.0 |
| O3-C4-C12 | 125.6 |
| C5-C4-C12 | 118.4 |
| C4-C5-N6 | 123.9 |
| C5-N6-C7 | 117.7 |
| N6-C7-C8 | 122.5 |
| C7-C8-C9 | 122.5 |
| C7-C8-C12 | 119.8 |
| C9-C8-C12 | 117.7 |
| C8-C9-O10 | 124.4 |
| C8-C9-O11 | 113.1 |
| O10-C9-O11 | 122.6 |

CCOc1cncc(C(C)=O)c1CN:

| bond | length (Å) |
| --- | --- |
| C1-C2 | 1.507 |
| C2-O3 | 1.424 |
| O3-C4 | 1.357 |
| C4:C5 | 1.393 |
| C5:N6 | 1.337 |
| N6:C7 | 1.327 |
| C7:C8 | 1.400 |
| C8-C9 | 1.494 |
| C9-C10 | 1.508 |
| C9=O11 | 1.216 |
| C8:C12 | 1.399 |
| C12-C13 | 1.512 |
| C13-N14 | 1.460 |
| C12:C4 | 1.403 |

| angle | value (degrees) |
| --- | --- |
| C1-C2-O3 | 107.1 |
| C2-O3-C4 | 117.8 |
| O3-C4-C5 | 123.8 |
| O3-C4-C12 | 116.2 |
| C5-C4-C12 | 120.0 |
| C4-C5-N6 | 123.1 |
| C5-N6-C7 | 117.3 |
| N6-C7-C8 | 124.0 |
| C7-C8-C9 | 119.1 |
| C7-C8-C12 | 119.1 |
| C9-C8-C12 | 121.8 |
| C8-C9-C10 | 118.3 |
| C8-C9-O11 | 121.1 |
| C10-C9-O11 | 120.6 |

CCOc1cncc(C)c1:

| bond | length (Å) |
| --- | --- |
| C1-C2 | 1.507 |
| C2-O3 | 1.421 |
| O3-C4 | 1.356 |
| C4:C5 | 1.401 |
| C5:N6 | 1.323 |
| N6:C7 | 1.341 |
| C7:C8 | 1.386 |
| C8-C9 | 1.501 |
| C8:C10 | 1.398 |
| C10:C4 | 1.386 |

| angle | value (degrees) |
| --- | --- |
| C1-C2-O3 | 107.3 |
| C2-O3-C4 | 117.0 |
| O3-C4-C5 | 116.0 |
| O3-C4-C10 | 125.4 |
| C5-C4-C10 | 118.6 |
| C4-C5-N6 | 123.1 |
| C5-N6-C7 | 117.8 |
| N6-C7-C8 | 123.8 |
| C7-C8-C9 | 121.4 |
| C7-C8-C10 | 118.0 |
| C9-C8-C10 | 120.6 |
| C8-C10-C4 | 118.7 |

CCOc1cncc(/C=C/N(C)[C@H]2CC[C@H](C(N)=O)OC2)n1:

| bond | length (Å) |
| --- | --- |
| C1-C2 | 1.507 |
| C2-O3 | 1.431 |
| O3-C4 | 1.344 |
| C4:C5 | 1.407 |
| C5:N6 | 1.321 |
| N6:C7 | 1.339 |
| C7:C8 | 1.392 |
| C8-C9 | 1.454 |
| C9=C10 | 1.350 |
| C10-N11 | 1.369 |
| N11-C12 | 1.446 |
| N11-C13 | 1.458 |
| C13-C14 | 1.528 |
| C14-C15 | 1.525 |
| C15-C16 | 1.521 |
| C16-C17 | 1.520 |
| C17-N18 | 1.348 |
| C17=O19 | 1.217 |
| C16-O20 | 1.421 |
| O20-C21 | 1.418 |
| C8:N22 | 1.353 |
| N22:C4 | 1.312 |
| C21-C13 | 1.526 |

| angle | value (degrees) |
| --- | --- |
| C1-C2-O3 | 106.9 |
| C2-O3-C4 | 116.6 |
| O3-C4-C5 | 116.6 |
| O3-C4-N22 | 120.4 |
| C5-C4-N22 | 122.9 |
| C4-C5-N6 | 120.6 |
| C5-N6-C7 | 117.0 |
| N6-C7-C8 | 122.5 |
| C7-C8-C9 | 121.0 |
| C7-C8-N22 | 120.2 |
| C9-C8-N22 | 118.8 |
| C8-C9-C10 | 121.1 |
| C9-C10-N11 | 127.1 |
| C10-N11-C12 | 117.4 |

CCOc1cncc(/C=C/N(C)[C@H]2CC[C@@H](C(N)=O)OC2)n1:

| bond | length (Å) |
| --- | --- |
| C1-C2 | 1.512 |
| C2-O3 | 1.436 |
| O3-C4 | 1.344 |
| C4:C5 | 1.408 |
| C5:N6 | 1.321 |
| N6:C7 | 1.340 |
| C7:C8 | 1.391 |
| C8-C9 | 1.456 |
| C9=C10 | 1.351 |
| C10-N11 | 1.369 |
| N11-C12 | 1.446 |
| N11-C13 | 1.460 |
| C13-C14 | 1.522 |
| C14-C15 | 1.524 |
| C15-C16 | 1.518 |
| C16-C17 | 1.536 |
| C17-N18 | 1.351 |
| C17=O19 | 1.217 |
| C16-O20 | 1.423 |
| O20-C21 | 1.423 |
| C8:N22 | 1.352 |
| N22:C4 | 1.312 |
| C21-C13 | 1.527 |

| angle | value (degrees) |
| --- | --- |
| C1-C2-O3 | 112.1 |
| C2-O3-C4 | 117.0 |
| O3-C4-C5 | 116.9 |
| O3-C4-N22 | 120.5 |
| C5-C4-N22 | 122.5 |
| C4-C5-N6 | 120.6 |
| C5-N6-C7 | 117.2 |
| N6-C7-C8 | 122.4 |
| C7-C8-C9 | 121.7 |
| C7-C8-N22 | 120.1 |
| C9-C8-N22 | 118.3 |
| C8-C9-C10 | 120.1 |
| C9-C10-N11 | 127.7 |
| C10-N11-C12 | 117.3 |

CCOc1cncc(OC(F)(F)F)c1S(=O)(=O)Nc1nncs1:

| bond | length (Å) |
| --- | --- |
| C1-C2 | 1.506 |
| C2-O3 | 1.438 |
| O3-C4 | 1.345 |
| C4:C5 | 1.397 |
| C5:N6 | 1.330 |
| N6:C7 | 1.329 |
| C7:C8 | 1.389 |
| C8-O9 | 1.382 |
| O9-C10 | 1.356 |
| C10-F11 | 1.313 |
| C10-F12 | 1.328 |
| C10-F13 | 1.336 |
| C8:C14 | 1.393 |
| C14-S15 | 1.783 |
| S15=O16 | 1.418 |
| S15=O17 | 1.420 |
| S15-N18 | 1.650 |
| N18-C19 | 1.394 |
| C19:N20 | 1.302 |
| N20:N21 | 1.370 |
| N21:C22 | 1.297 |
| C22:S23 | 1.722 |
| C14:C4 | 1.405 |
| S23:C19 | 1.721 |

| angle | value (degrees) |
| --- | --- |
| C1-C2-O3 | 106.9 |
| C2-O3-C4 | 118.0 |
| O3-C4-C5 | 123.6 |
| O3-C4-C14 | 118.1 |
| C5-C4-C14 | 118.4 |
| C4-C5-N6 | 123.3 |
| C5-N6-C7 | 118.6 |
| N6-C7-C8 | 122.2 |
| C7-C8-O9 | 120.1 |
| C7-C8-C14 | 120.2 |
| O9-C8-C14 | 119.6 |
| C8-O9-C10 | 117.4 |
| O9-C10-F11 | 107.6 |
| O9-C10-F12 | 112.4 |